Calculated enthalpies of homolysis (gas phase, 298.15 K, ±0.4 kcal/mol):

**CCC(C)=S**

bond,radicals formed,enthalpy of homolysis (kcal/mol)
C-C,[CH3] + [CH2]C(C)=S,71.5
C-H,C[CH]C(C)=S + [H],79.7
C-C,[CH2]C + C[C]=S,83.1
C-H,[CH2]C(=S)CC + [H],83.4
C-C,CC[C]=S + [CH3],83.6
C-H,[CH2]CC(C)=S + [H],101.4

**Nc1cnc(C=O)nc1**

bond,radicals formed,enthalpy of homolysis (kcal/mol)
C-H,Nc1cnc([C]=O)nc1 + [H],92.5
N-H,[NH]c1cnc(C=O)nc1 + [H],93.3
C-C,Nc1cn[c]nc1 + [CH]=O,93.7
C-H,Nc1[c]nc(C=O)nc1 + [H],105.6
C-N,[NH2] + O=Cc1nc[c]cn1,107.0